Conformers, computed (gas phase, atoms numbered as in the SMILES, hydrogens last, from a machine-learned potential, ±0.1 kcal/mol):

C=C[C@@H](N/C=C/C1CCC1)SC:

| conformer | shape | energy above the lowest (kcal/mol) |
| --- | --- | --- |
| 1 | C1-C2-C3-N4 -18°; C2-C3-N4-C5 -174°; C3-N4-C5-C6 144°; C5-C6-C7-C8 -126°; C2-C3-S11-C12 -65° | 0.00 |
| 2 | C1-C2-C3-N4 115°; C2-C3-N4-C5 -71°; C3-N4-C5-C6 144°; C5-C6-C7-C8 130°; C2-C3-S11-C12 175° | 1.06 |
| 3 | C1-C2-C3-N4 0°; C2-C3-N4-C5 64°; C3-N4-C5-C6 -155°; C5-C6-C7-C8 126°; C2-C3-S11-C12 171° | 1.22 |
| 4 | C1-C2-C3-N4 123°; C2-C3-N4-C5 -171°; C3-N4-C5-C6 145°; C5-C6-C7-C8 131°; C2-C3-S11-C12 -64° | 1.26 |
| 5 | C1-C2-C3-N4 116°; C2-C3-N4-C5 -71°; C3-N4-C5-C6 143°; C5-C6-C7-C8 12°; C2-C3-S11-C12 175° | 1.61 |

C=C[C@@H](N/C=C\C1CCC1)SC:

| conformer | shape | energy above the lowest (kcal/mol) |
| --- | --- | --- |
| 1 | C1-C2-C3-N4 -138°; C2-C3-N4-C5 -175°; C3-N4-C5-C6 -158°; C5-C6-C7-C8 -174°; C2-C3-S11-C12 -75° | 0.00 |
| 2 | C1-C2-C3-N4 -2°; C2-C3-N4-C5 -75°; C3-N4-C5-C6 154°; C5-C6-C7-C8 172°; C2-C3-S11-C12 168° | 0.40 |
| 3 | C1-C2-C3-N4 2°; C2-C3-N4-C5 64°; C3-N4-C5-C6 -160°; C5-C6-C7-C8 79°; C2-C3-S11-C12 171° | 0.71 |
| 4 | C1-C2-C3-N4 -14°; C2-C3-N4-C5 -71°; C3-N4-C5-C6 -155°; C5-C6-C7-C8 173°; C2-C3-S11-C12 -60° | 0.76 |
| 5 | C1-C2-C3-N4 119°; C2-C3-N4-C5 -69°; C3-N4-C5-C6 155°; C5-C6-C7-C8 174°; C2-C3-S11-C12 176° | 0.77 |

O=C(O[C@@]12CCC[C@@H]1CC2)n1cncn1:

| conformer | shape | energy above the lowest (kcal/mol) |
| --- | --- | --- |
| 1 | O1-C2-O3-C4 -1°; C2-O3-C4-C5 72°; O1-C2-N11-C12 0° | 0.00 |
| 2 | O1-C2-O3-C4 -1°; C2-O3-C4-C5 71°; O1-C2-N11-C12 -180° | 1.10 |
| 3 | O1-C2-O3-C4 -1°; C2-O3-C4-C5 78°; O1-C2-N11-C12 0° | 1.35 |
| 4 | O1-C2-O3-C4 0°; C2-O3-C4-C5 -171°; O1-C2-N11-C12 -1° | 2.33 |
| 5 | O1-C2-O3-C4 -1°; C2-O3-C4-C5 78°; O1-C2-N11-C12 180° | 2.47 |

O=C(O[C@@]12CCC[C@H]1CC2)n1cncn1:

| conformer | shape | energy above the lowest (kcal/mol) |
| --- | --- | --- |
| 1 | O1-C2-O3-C4 2°; C2-O3-C4-C5 80°; O1-C2-N11-C12 -1° | 0.00 |
| 2 | O1-C2-O3-C4 1°; C2-O3-C4-C5 79°; O1-C2-N11-C12 -179° | 1.47 |

CC[C@@H](C)[C@@H](C)OC(=O)[C@]1(C(C)=O)CN[C@@H](Cl)[C@@H](F)C1:

| conformer | shape | energy above the lowest (kcal/mol) |
| --- | --- | --- |
| 1 | C1-C2-C3-C4 -67°; C2-C3-C5-C6 57°; C3-C5-O7-C8 109°; C5-O7-C8-O9 0°; O7-C8-C10-C11 68°; C8 on C10 axial; C11 on C10 equatorial; Cl17 on C16 axial; F19 on C18 equatorial | 0.00 |
| 2 | C1-C2-C3-C4 69°; C2-C3-C5-C6 -57°; C3-C5-O7-C8 151°; C5-O7-C8-O9 -1°; O7-C8-C10-C11 31°; C8 on C10 equatorial; C11 on C10 axial; Cl17 on C16 equatorial; F19 on C18 axial | 1.62 |
| 3 | C1-C2-C3-C4 56°; C2-C3-C5-C6 55°; C3-C5-O7-C8 153°; C5-O7-C8-O9 0°; O7-C8-C10-C11 -168°; C8 on C10 equatorial; C11 on C10 axial; Cl17 on C16 equatorial; F19 on C18 axial | 3.23 |
| 4 | C1-C2-C3-C4 -180°; C2-C3-C5-C6 -178°; C3-C5-O7-C8 143°; C5-O7-C8-O9 3°; O7-C8-C10-C11 63°; C8 on C10 equatorial; C11 on C10 axial; Cl17 on C16 equatorial; F19 on C18 axial | 4.46 |
| 5 | C1-C2-C3-C4 -71°; C2-C3-C5-C6 -84°; C3-C5-O7-C8 75°; C5-O7-C8-O9 -4°; O7-C8-C10-C11 20°; C8 on C10 equatorial; C11 on C10 axial; Cl17 on C16 equatorial; F19 on C18 axial | 4.82 |

CS(=O)(=O)C[P@@H]S(C)(=O)=O:

| conformer | shape | energy above the lowest (kcal/mol) |
| --- | --- | --- |
| 1 | C1-S2-C5-P6 -161°; S2-C5-P6-S7 97°; C5-P6-S7-C8 -105° | 0.00 |
| 2 | C1-S2-C5-P6 71°; S2-C5-P6-S7 98°; C5-P6-S7-C8 -100° | 0.65 |
| 3 | C1-S2-C5-P6 -179°; S2-C5-P6-S7 -97°; C5-P6-S7-C8 84° | 1.53 |
| 4 | C1-S2-C5-P6 125°; S2-C5-P6-S7 -74°; C5-P6-S7-C8 104° | 2.14 |
| 5 | C1-S2-C5-P6 174°; S2-C5-P6-S7 -171°; C5-P6-S7-C8 178° | 3.08 |